Isomers, computed (isolated molecules, 298.15 K)

**C11H8F3N (±3 kJ/mol)**

isomer: relative enthalpy (kJ/mol)
N#Cc1cccc(/C=C/CC(F)(F)F)c1: 0
N#C/C=C\Cc1ccc(C(F)(F)F)cc1: 18

**C14H20BClO5S2 (±1.4 kJ/mol)**

CSC#C[C@H]1[C@H](Cl)[C@H](C(=O)OB(O)O)CS[C@@H]2CCCC[C@]21O: 0
CSC#C[C@H]1[C@H](Cl)[C@@H](C(=O)OB(O)O)CS[C@@H]2CCCC[C@]21O: 5
CSC#C[C@H]1[C@H](Cl)[C@H](C(=O)OB(O)O)CS[C@@H]2CCCC[C@@]21O: 9
CSC#C[C@H]1[C@H](Cl)[C@H](C(=O)OB(O)O)CS[C@H]2CCCC[C@@]12O: 19

**C7H13PS (±0.8 kJ/mol)**

CP(C)[C@H]1C[C@H]1/C=C\S: 0
CP(C)[C@H]1C[C@@H]1/C=C/S: 0
CP(C)[C@H]1C[C@@H]1/C=C\S: 0
CP(C)[C@H]1C[C@H]1/C=C/S: 3

**C7H7NO6 (±1 kJ/mol)**

CC(=O)O[C@H]1C(=O)NC(=O)[C@@H]1C(=O)O: 0
CC(=O)O[C@H]1C(=O)NC(=O)[C@H]1C(=O)O: 4

**C10H9ClO3 (±3 kJ/mol)**

O=C(O)CC(=O)Cc1ccc(Cl)cc1: 0
O=CC[C@H](C(=O)O)c1ccc(Cl)cc1: 16
O=C(C=C(O)O)Cc1ccc(Cl)cc1: 21
O=C(CCl)OC(=O)Cc1ccccc1: 24
COc1ccc(C(=O)CC(=O)Cl)cc1: 85
O=C(/C=C/C(O)O)c1ccc(Cl)cc1: 109

**C14H21N5O (±4 kJ/mol)**

O=C(Nc1cccnc1)N[C@]12CCCCN[C@H]1NCC2: 0
O=C(N[C@H]1C[C@H]2NCN[C@H]3CCC[C@]23C1)n1cccn1: 30
CNCN(c1cc(CCCO)ccn1)c1nc[nH]c1C: 56
CN(C)[C@]1(NC(=O)[C@H]2CCCCN2)Cc2cncnc21: 144
OCC[C@H]1NCN[C@H]2[C@H]1NC[C@@H]2/C=N/c1ccncc1: 156
CN[C@H]1N[C@H]2CCCC[C@H]2[C@H]1CC(=O)c1cnncn1: 165